A relaxed molecule, computed positions (Å). Atoms in the order of the SMILES, hydrogens last

CC(=O)NC(O)(O)CCF

| atom | x (Å) | y (Å) | z (Å) |
| --- | --- | --- | --- |
| C1 | -2.321 | -1.350 | -1.219 |
| C2 | -1.730 | -0.380 | -0.235 |
| O3 | -2.395 | 0.107 | 0.680 |
| N4 | -0.430 | -0.063 | -0.394 |
| C5 | 0.236 | 0.787 | 0.593 |
| O6 | -0.380 | 2.032 | 0.635 |
| O7 | 0.233 | 0.159 | 1.844 |
| C8 | 1.682 | 1.018 | 0.203 |
| C9 | 2.520 | -0.232 | 0.140 |
| F10 | 2.159 | -0.992 | -0.984 |
| H11 | -3.236 | -0.923 | -1.620 |
| H12 | -1.640 | -1.588 | -2.032 |
| H13 | -2.582 | -2.263 | -0.687 |
| H14 | 0.142 | -0.569 | -1.049 |
| H15 | -1.316 | 1.864 | 0.805 |
| H16 | -0.693 | 0.016 | 2.074 |
| H17 | 1.709 | 1.541 | -0.753 |
| H18 | 2.095 | 1.681 | 0.961 |
| H19 | 3.574 | 0.011 | 0.024 |
| H20 | 2.373 | -0.858 | 1.015 |

Bonds of each atom but hydrogen, with their lengths:
C1: C2 1.503, H11 1.086, H12 1.087, H13 1.088
C2: C1 1.503, O3 1.232, N4 1.348
O3: C2 1.232
N4: C2 1.348, C5 1.463, H14 1.006
C5: N4 1.463, O6 1.390, O7 1.400, C8 1.515
O6: C5 1.390, H15 0.966
O7: C5 1.400, H16 0.965
C8: C5 1.515, C9 1.506, H17 1.090, H18 1.088
C9: C8 1.506, F10 1.404, H19 1.088, H20 1.086
F10: C9 1.404

Double bond: C2=O3

Angles: C1–C2–O3 122°, C1–C2–N4 117°, O3–C2–N4 121°, C2–N4–C5 120°, N4–C5–O6 110°, N4–C5–O7 110°, N4–C5–C8 110°, O6–C5–O7 112°, O6–C5–C8 107°, O7–C5–C8 107°, C5–C8–C9 115°, C8–C9–F10 110°